## Bond strengths of Nc1cccn1C=O, calculated (isolated molecules, 298.15 K, from a machine-learned potential, ±0.5 kcal/mol)

bond	radicals formed	bond dissociation enthalpy (kcal/mol)
C-H	Nc1[c]ccn1C=O + hydrogen atom ([H])	120.1
C-H	Nc1c[c]cn1C=O + hydrogen atom ([H])	119.2
C-H	Nc1cc[c]n1C=O + hydrogen atom ([H])	116.5
C-N	amino radical ([NH2]) + O=Cn1[c]ccc1	110.8
C-H	Nc1cccn1[C]=O + hydrogen atom ([H])	96.0
N-H	[NH]c1cccn1C=O + hydrogen atom ([H])	79.1
C-N	NC1=CC=C[N]1 + formyl radical ([CH]=O)	70.1